Conformers of ClC/C=C\OCc1ccncc1, calculated (gas phase, atoms numbered as in the SMILES, hydrogens last, ±0.004 eV)

{"conformer": "1", "shape": "Cl1-C2-C3-C4 100°; C3-C4-O5-C6 -160°; C4-O5-C6-C7 71°; O5-C6-C7-C8 21°", "relative_energy_ev": 0.000}
{"conformer": "2", "shape": "Cl1-C2-C3-C4 109°; C3-C4-O5-C6 176°; C4-O5-C6-C7 -73°; O5-C6-C7-C8 -20°", "relative_energy_ev": 0.034}
{"conformer": "3", "shape": "Cl1-C2-C3-C4 110°; C3-C4-O5-C6 -166°; C4-O5-C6-C7 -68°; O5-C6-C7-C8 141°", "relative_energy_ev": 0.045}
{"conformer": "4", "shape": "Cl1-C2-C3-C4 115°; C3-C4-O5-C6 -158°; C4-O5-C6-C7 -170°; O5-C6-C7-C8 -159°", "relative_energy_ev": 0.061}
{"conformer": "5", "shape": "Cl1-C2-C3-C4 -115°; C3-C4-O5-C6 160°; C4-O5-C6-C7 175°; O5-C6-C7-C8 -68°", "relative_energy_ev": 0.080}